Computed positions (Å), molecules relaxed and distorted. Atoms in the order of the SMILES, hydrogens last

**Nc1ccc(-c2ccncn2)cc1**

4.253 eV higher:
Positions:
N1 1.473 3.916 0.858
C2 0.947 2.584 0.713
C3 0.151 1.899 1.594
C4 -0.304 0.498 1.156
C5 0.019 0.101 -0.072
C6 -0.567 -1.351 -0.441
C7 -1.100 -2.330 0.524
C8 -1.513 -3.351 0.004
N9 -1.540 -3.860 -1.260
C10 -0.976 -2.847 -2.059
N11 -0.569 -1.693 -1.667
C12 0.664 0.739 -1.099
C13 1.177 2.030 -0.625
H14 2.221 4.078 0.339
H15 1.422 4.059 1.820
H16 -0.117 2.216 2.491
H17 -0.873 0.057 1.836
H18 -0.925 -1.887 1.636
H19 -1.885 -4.087 0.767
H20 -0.829 -3.136 -3.154
H21 0.955 0.371 -1.978
H22 1.762 2.580 -1.393

Relaxed:
Positions:
N1 1.405 3.832 0.897
C2 0.959 2.551 0.593
C3 0.182 1.831 1.503
C4 -0.300 0.575 1.175
C5 -0.032 -0.002 -0.069
C6 -0.529 -1.339 -0.434
C7 -1.028 -2.246 0.504
C8 -1.472 -3.471 0.041
N9 -1.432 -3.816 -1.250
C10 -0.925 -2.887 -2.060
N11 -0.478 -1.679 -1.732
C12 0.733 0.731 -0.981
C13 1.224 1.983 -0.658
H14 2.208 4.136 0.374
H15 1.496 4.029 1.879
H16 -0.050 2.264 2.467
H17 -0.910 0.053 1.899
H18 -1.058 -2.019 1.558
H19 -1.870 -4.209 0.725
H20 -0.875 -3.144 -3.110
H21 0.938 0.299 -1.949
H22 1.819 2.533 -1.376

**O=C1N[C@H]([N+](=O)[O-])[C@H]1C(F)(F)F**

8.700 eV higher:
Positions:
O1 -0.261 -2.559 -1.100
C2 -0.141 -1.192 -0.820
N3 -0.581 -0.050 -1.272
C4 -0.250 0.660 -0.507
N5 0.768 1.809 -0.917
O6 1.476 2.240 -0.076
O7 1.333 1.732 -2.004
C8 0.448 -0.448 0.271
C9 -0.337 -0.668 1.727
F10 0.178 -1.714 2.209
F11 -1.778 -0.558 1.487
F12 0.291 0.431 2.512
H13 -1.130 -0.141 -2.305
H14 -1.042 1.231 0.246
H15 1.567 -0.502 0.521

Relaxed:
Positions:
O1 -0.342 -2.447 -1.078
C2 -0.271 -1.292 -0.798
N3 -0.723 -0.136 -1.398
C4 -0.197 0.757 -0.419
N5 0.934 1.631 -0.914
O6 1.403 2.385 -0.080
O7 1.285 1.518 -2.073
C8 0.329 -0.462 0.368
C9 -0.301 -0.679 1.718
F10 0.032 -1.867 2.211
F11 -1.635 -0.618 1.643
F12 0.094 0.256 2.584
H13 -1.132 0.040 -2.301
H14 -0.887 1.428 0.083
H15 1.411 -0.515 0.454

**COC(=O)C(=S)COC(F)(F)F**

Relaxed:
Positions:
C1 -1.829 2.393 1.023
O2 -0.733 2.052 0.159
C3 -0.803 0.831 -0.348
O4 -1.675 0.028 -0.133
C5 0.335 0.512 -1.282
S6 0.787 1.507 -2.466
C7 0.889 -0.870 -1.100
O8 1.234 -0.991 0.286
C9 1.475 -2.247 0.697
F10 0.413 -3.042 0.560
F11 2.474 -2.816 0.014
F12 1.808 -2.206 1.972
H13 -1.893 1.682 1.841
H14 -1.606 3.388 1.389
H15 -2.759 2.385 0.462
H16 1.768 -1.012 -1.724
H17 0.114 -1.595 -1.352

0.368 eV higher:
Positions:
C1 -1.838 2.347 1.009
O2 -0.753 2.036 0.195
C3 -0.830 0.837 -0.334
O4 -1.675 0.051 -0.108
C5 0.374 0.485 -1.294
S6 0.797 1.521 -2.457
C7 0.887 -0.860 -1.116
O8 1.248 -0.951 0.274
C9 1.488 -2.245 0.667
F10 0.472 -3.059 0.554
F11 2.517 -2.825 0.012
F12 1.822 -2.193 1.972
H13 -1.902 1.669 1.821
H14 -1.599 3.381 1.401
H15 -2.738 2.366 0.487
H16 1.750 -1.032 -1.709
H17 0.110 -1.570 -1.374

**CP(C)CN(C=O)C[C@H]1CO1**

Relaxed:
Positions:
C1 0.030 -3.105 -0.806
P2 0.945 -1.531 -0.572
C3 1.998 -1.987 0.861
C4 -0.385 -0.619 0.352
N5 0.039 0.710 0.748
C6 0.289 1.024 2.041
O7 0.616 2.126 2.440
C8 0.147 1.741 -0.269
C9 -1.179 2.383 -0.548
C10 -1.537 2.806 -1.898
O11 -2.087 1.607 -1.342
H12 0.712 -3.862 -1.190
H13 -0.761 -2.963 -1.541
H14 -0.409 -3.467 0.126
H15 2.808 -2.635 0.526
H16 1.430 -2.500 1.639
H17 2.446 -1.086 1.281
H18 -0.661 -1.177 1.251
H19 -1.269 -0.545 -0.284
H20 0.166 0.161 2.713
H21 0.535 1.287 -1.182
H22 0.850 2.490 0.094
H23 -1.647 2.880 0.295
H24 -2.246 3.612 -2.034
H25 -0.832 2.649 -2.704

1.143 eV higher:
Positions:
C1 0.030 -3.105 -0.806
P2 0.945 -1.531 -0.572
C3 1.998 -1.987 0.861
C4 -0.385 -0.619 0.352
N5 0.069 0.748 0.903
C6 0.289 1.024 2.041
O7 0.616 2.126 2.440
C8 0.147 1.741 -0.269
C9 -1.179 2.383 -0.548
C10 -1.537 2.806 -1.898
O11 -2.087 1.607 -1.342
H12 0.712 -3.862 -1.190
H13 -0.761 -2.963 -1.541
H14 -0.409 -3.467 0.126
H15 2.808 -2.635 0.526
H16 1.430 -2.500 1.639
H17 2.446 -1.086 1.281
H18 -0.661 -1.177 1.251
H19 -1.269 -0.545 -0.284
H20 0.166 0.161 2.713
H21 0.535 1.287 -1.182
H22 0.850 2.490 0.094
H23 -1.647 2.880 0.295
H24 -2.246 3.612 -2.034
H25 -0.832 2.649 -2.704